Calculated effects of one substituent (isolated molecules, 298.15 K, ±0.03 eV):

Bond dissociation enthalpy:

| substituent | molecule | product | bond dissociation enthalpy (eV) |
| --- | --- | --- | --- |
| 2-furyl | C=CCCOCOCc1ccco1 | C=CCC[O] + [CH2]OCc1ccco1 | 3.877 |
| acetamido | C=CCCOCOCNC(C)=O | C=CCC[O] + [CH2]OCNC(C)=O | 3.908 |
| phenyl | C=CCCOCOCc1ccccc1 | C=CCC[O] + [CH2]OCc1ccccc1 | 3.884 |
| silyl | C=CCCOCOC[SiH3] | C=CCC[O] + [CH2]OC[SiH3] | 3.881 |
| H | C=CCCOCOC | C=CCC[O] + [CH2]OC | 3.853 |
| 4-aminophenyl | C=CCCOCOCc1ccc(N)cc1 | C=CCC[O] + [CH2]OCc1ccc(N)cc1 | 3.890 |

| substituent | molecule | product | bond dissociation enthalpy (eV) |
| --- | --- | --- | --- |
| hydroxymethyl | CC(C)c1ccc2ccc(CO)cc2n1 | CC(C)c1[c]cc2ccc(CO)cc2n1 + [H] | 4.883 |
| H | CC(C)c1ccc2ccccc2n1 | CC(C)c1[c]cc2ccccc2n1 + [H] | 4.880 |
| methoxycarbonyl | COC(=O)c1ccc2ccc(C(C)C)nc2c1 | COC(=O)c1ccc2c[c]c(C(C)C)nc2c1 + [H] | 4.880 |
| acetoxy | CC(=O)Oc1ccc2ccc(C(C)C)nc2c1 | CC(=O)Oc1ccc2c[c]c(C(C)C)nc2c1 + [H] | 4.889 |
| acetyl | CC(=O)c1ccc2ccc(C(C)C)nc2c1 | CC(=O)c1ccc2c[c]c(C(C)C)nc2c1 + [H] | 4.881 |
| isopropyl | CC(C)c1ccc2ccc(C(C)C)nc2c1 | CC(C)c1ccc2c[c]c(C(C)C)nc2c1 + [H] | 4.883 |
| vinyl | C=Cc1ccc2ccc(C(C)C)nc2c1 | C=Cc1ccc2c[c]c(C(C)C)nc2c1 + [H] | 4.883 |
| acetamido | CC(=O)Nc1ccc2ccc(C(C)C)nc2c1 | CC(=O)Nc1ccc2c[c]c(C(C)C)nc2c1 + [H] | 4.887 |
| methylthio | CSc1ccc2ccc(C(C)C)nc2c1 | CSc1ccc2c[c]c(C(C)C)nc2c1 + [H] | 4.891 |
| carbamoyl | CC(C)c1ccc2ccc(C(N)=O)cc2n1 | CC(C)c1[c]cc2ccc(C(N)=O)cc2n1 + [H] | 4.883 |
| chloro | CC(C)c1ccc2ccc(Cl)cc2n1 | CC(C)c1[c]cc2ccc(Cl)cc2n1 + [H] | 4.890 |
| tert-butyl | CC(C)c1ccc2ccc(C(C)(C)C)cc2n1 | CC(C)c1[c]cc2ccc(C(C)(C)C)cc2n1 + [H] | 4.878 |

Hydrolysis of the C(=O)-N bond with O:

| substituent | molecule | product | reaction enthalpy (eV) |
| --- | --- | --- | --- |
| trifluoromethyl | N#CCC(=O)Nc1cccc(C(F)(F)F)c1 | N#CCC(=O)O + Nc1cccc(C(F)(F)F)c1 | 0.191 |
| phenyl | N#CCC(=O)Nc1cccc(-c2ccccc2)c1 | N#CCC(=O)O + Nc1cccc(-c2ccccc2)c1 | 0.244 |
| amino | N#CCC(=O)Nc1cccc(N)c1 | N#CCC(=O)O + Nc1cccc(N)c1 | 0.268 |
| tert-butyl | CC(C)(C)c1cccc(NC(=O)CC#N)c1 | CC(C)(C)c1cccc(N)c1 + N#CCC(=O)O | 0.269 |
| carboxy | N#CCC(=O)Nc1cccc(C(=O)O)c1 | N#CCC(=O)O + Nc1cccc(C(=O)O)c1 | 0.209 |
| cyclopropyl | N#CCC(=O)Nc1cccc(C2CC2)c1 | N#CCC(=O)O + Nc1cccc(C2CC2)c1 | 0.268 |
| mercapto | N#CCC(=O)Nc1cccc(S)c1 | N#CCC(=O)O + Nc1cccc(S)c1 | 0.235 |
| dimethylamino | CN(C)c1cccc(NC(=O)CC#N)c1 | CN(C)c1cccc(N)c1 + N#CCC(=O)O | 0.288 |
| fluoro | N#CCC(=O)Nc1cccc(F)c1 | N#CCC(=O)O + Nc1cccc(F)c1 | 0.214 |
| H | N#CCC(=O)Nc1ccccc1 | N#CCC(=O)O + Nc1ccccc1 | 0.240 |
| cyano | N#CCC(=O)Nc1cccc(C#N)c1 | N#CCC(=O)O + N#Cc1cccc(N)c1 | 0.175 |
| ethyl | CCc1cccc(NC(=O)CC#N)c1 | CCc1cccc(N)c1 + N#CCC(=O)O | 0.253 |